Computed conformers (gas phase, atoms numbered as in the SMILES, hydrogens last, machine-learned potential, ±0.4 kJ/mol)

**CC(=O)O[C@H]1C(=O)NC(=O)[C@@H]1Br**

conformer	shape	energy above the lowest (kJ/mol)
1	C1-C2-O4-C5 176°; C2-O4-C5-C6 -53°	0.00
2	C1-C2-O4-C5 -177°; C2-O4-C5-C6 99°	5.88
3	C1-C2-O4-C5 -178°; C2-O4-C5-C6 167°	6.61
4	C1-C2-O4-C5 7°; C2-O4-C5-C6 88°	34.21

**CC(=O)O[C@H]1C(=O)NC(=O)[C@@H]1C**

conformer	shape	energy above the lowest (kJ/mol)
1	C1-C2-O4-C5 177°; C2-O4-C5-C6 -52°	0.00
2	C1-C2-O4-C5 -176°; C2-O4-C5-C6 97°	2.59
3	C1-C2-O4-C5 7°; C2-O4-C5-C6 83°	28.79

**CC(=O)O[C@H]1C(=O)NC(=O)[C@H]1C#N**

conformer	shape	energy above the lowest (kJ/mol)
1	C1-C2-O4-C5 -177°; C2-O4-C5-C6 -52°	0.00
2	C1-C2-O4-C5 176°; C2-O4-C5-C6 169°	0.81
3	C1-C2-O4-C5 177°; C2-O4-C5-C6 170°	0.85

**CC(=O)O[C@H]1C(=O)NC(=O)[C@@H]1C#N**

conformer	shape	energy above the lowest (kJ/mol)
1	C1-C2-O4-C5 175°; C2-O4-C5-C6 -53°	0.00
2	C1-C2-O4-C5 -178°; C2-O4-C5-C6 98°	7.19
3	C1-C2-O4-C5 -176°; C2-O4-C5-C6 167°	10.49